**Calculated reaction enthalpies from bond strengths (gas phase, 298.15 K, bond dissociation enthalpies in kJ/mol, ±2 kJ/mol)**

C=CCC=C=CCc1ccncc1 + methane (C) -> 1-butene (C=CCC) + C=C=CCc1ccncc1; broken C-C in C=CCC=C=CCc1ccncc1 273.2, C-H in methane (C) 438.0; formed C-C in 1-butene (C=CCC) 313.6, C-H in C=C=CCc1ccncc1 377.1; ΔH 711.2 - 690.7 = 20.5 kJ/mol